Tautomeric equilibria, computed (gas phase, 298.15 K, ±1.9 kJ/mol)

tautomer A: tautomer B | ΔH (A to B) (kJ/mol) | ΔG (A to B) (kJ/mol)
NC(O)=CNC(O)=C(N)Cl: NC(=O)CNC(=O)C(N)Cl | -193.0 | -190.4
N=C(Cl)C(O)NC=C(N)O: NC(=O)CNC(=O)C(N)Cl | -172.9 | -172.7
NC(O)=CN=C(O)C(N)Cl: NC(=O)CNC(=O)C(N)Cl | -129.4 | -130.7
N=C(O)CNC(O)=C(N)Cl: NC(=O)CNC(=O)C(N)Cl | -166.3 | -166.5